# Tautomeric equilibria, calculated (isolated molecules, 298.15 K, ±0.011 to 0.02 eV)

tautomer A	tautomer B	ΔH (A to B) (eV)	ΔG (A to B) (eV)	B at equilibrium (%)
CC(=O)NC=C=CC(N)=O	CC(O)=NC=C=CC(=N)O	0.958	0.992	<1
CC(=O)NC=C=CC(N)=O	CC(=O)NC=C=CC(=N)O	0.530	0.550	<1
CC(=O)NC=C=CC(N)=O	CC(O)=NC=C=CC(N)=O	0.389	0.414	<1
CC(=O)NC=C=CC(N)=O	C=C(O)NC=C=CC(=N)O	1.601	1.591	<1
CC(=O)NC=C=CC=O	CC(O)=NC=C=CC=O	0.466	0.539	<1
CC(=O)NC=C=CC=O	C=C(O)NC=C=CC=O	1.055	1.072	<1
CC(=O)NC=C=CCO	CC(O)=NC=C=CCO	0.470	0.483	<1
CC(=O)NC=C=CCO	C=C(O)NC=C=CCO	1.120	1.091	<1
CC(=O)OC=C=CCl	C=C(O)OC=C=CCl	1.206	1.240	<1
CC(=O)OC=C=Cc1cccs1	C=C(O)OC=C=Cc1cccs1	1.164	1.188	<1
CC=C=CCC(=O)O	CC=C=CC=C(O)O	0.794	0.814	<1
CC=C=CNC(C)=O	C=C(O)NC=C=CC	1.076	1.104	<1
CC=C=CNC(C)=O	CC=C=CN=C(C)O	0.534	0.548	<1
COc1ccc(C=C=CS)cc1	COc1ccc(C=CC=S)cc1	-0.741	-0.710	>99
CSC=C=CO	CSC=CC=O	-1.054	-1.061	>99
FC=C=CS	FC=CC=S	-0.848	-0.795	>99
O=C(O)CC=C=CF	OC(O)=CC=C=CF	0.723	0.751	<1
O=[N+]([O-])C=C=CCc1ccccc1	[O-][N+](O)=C=C=CCc1ccccc1	1.324	1.277	<1